## Bonds broken and formed, computed (gas phase, 298.15 K, bond dissociation enthalpies in kcal/mol, ±0.5 kcal/mol)

COCCC(N)(O)C1CO1 + N -> NN + COCCC(O)C1CO1
Broken: N-C in COCCC(N)(O)C1CO1 85.4, N-H in N 107.2
Formed: N-N in NN 65.4, C-H in COCCC(O)C1CO1 92.0
ΔH = 192.6 - 157.4 = 35.2 kcal/mol